Conformers, computed (isolated molecules, atoms numbered as in the SMILES, hydrogens last, from a machine-learned potential, ±0.1 kcal/mol):

CC(=O)ON1CCO[C@@H](C(C)C)C1

conformer  shape                                                                                               relative energy (kcal/mol)
1          C1-C2-O4-N5 -177°; C2-O4-N5-C6 158°; O8-C9-C10-C11 177°; O4 on N5 equatorial; C10 on C9 equatorial  0.00
2          C1-C2-O4-N5 0°; C2-O4-N5-C6 123°; O8-C9-C10-C11 180°; O4 on N5 equatorial; C10 on C9 equatorial     1.71

CO/C(CCC#N)=N/CCl

conformer  shape                                                                      relative energy (kcal/mol)
1          C1-O2-C3-C4 -178°; O2-C3-C4-C5 69°; C3-C4-C5-C6 -178°; C3-N8-C9-Cl10 72°   0.00
2          C1-O2-C3-C4 178°; O2-C3-C4-C5 -68°; C3-C4-C5-C6 -65°; C3-N8-C9-Cl10 77°    0.02
3          C1-O2-C3-C4 -179°; O2-C3-C4-C5 -18°; C3-C4-C5-C6 179°; C3-N8-C9-Cl10 -81°  1.01
4          C1-O2-C3-C4 -177°; O2-C3-C4-C5 74°; C3-C4-C5-C6 -70°; C3-N8-C9-Cl10 72°    1.19
5          C1-O2-C3-C4 -178°; O2-C3-C4-C5 21°; C3-C4-C5-C6 63°; C3-N8-C9-Cl10 80°     1.43

CO/C(CCC#N)=N\CCl

conformer  shape                                                                     relative energy (kcal/mol)
1          C1-O2-C3-C4 3°; O2-C3-C4-C5 -179°; C3-C4-C5-C6 -179°; C3-N8-C9-Cl10 78°   0.00
2          C1-O2-C3-C4 -2°; O2-C3-C4-C5 169°; C3-C4-C5-C6 -70°; C3-N8-C9-Cl10 78°    0.75
3          C1-O2-C3-C4 -2°; O2-C3-C4-C5 168°; C3-C4-C5-C6 -72°; C3-N8-C9-Cl10 167°   1.61
4          C1-O2-C3-C4 -10°; O2-C3-C4-C5 116°; C3-C4-C5-C6 -66°; C3-N8-C9-Cl10 81°   1.70
5          C1-O2-C3-C4 -5°; O2-C3-C4-C5 110°; C3-C4-C5-C6 -66°; C3-N8-C9-Cl10 -177°  2.14

C1C[C@@H]2N[C@@H]3COCS[C@H]3[C@H]2CO1

conformer  shape                                                                                   relative energy (kcal/mol)
1          N4 on C3 equatorial; C10 on C11 equatorial; N4 on C5 equatorial; C11 on C10 equatorial  0.00
2          N4 on C3 equatorial; C10 on C11 equatorial; N4 on C5 equatorial; C11 on C10 equatorial  0.97
3          differs in other angles                                                                 3.68
4          differs in other angles                                                                 4.50
5          differs in other angles                                                                 7.43